Calculated conformers (isolated molecules, atoms numbered as in the SMILES, hydrogens last, ±0.4 kJ/mol)

**O/N=C\C=C\Cc1ccccc1**

conformer,shape,energy above the lowest (kJ/mol)
1,H13-O1-N2-C3 179°; N2-C3-C4-C5 -179°; C4-C5-C6-C7 120°; C5-C6-C7-C8 -60°,0.0
2,H13-O1-N2-C3 -180°; N2-C3-C4-C5 -179°; C4-C5-C6-C7 -118°; C5-C6-C7-C8 64°,0.0
3,H13-O1-N2-C3 -180°; N2-C3-C4-C5 -180°; C4-C5-C6-C7 0°; C5-C6-C7-C8 90°,0.0
4,H13-O1-N2-C3 180°; N2-C3-C4-C5 -178°; C4-C5-C6-C7 -115°; C5-C6-C7-C8 -108°,0.3

**COCOCOCc1ccc([N+](=O)[O-])cc1**

conformer,shape,energy above the lowest (kJ/mol)
1,C1-O2-C3-O4 67°; O2-C3-O4-C5 70°; C3-O4-C5-O6 73°; O4-C5-O6-C7 65°; C5-O6-C7-C8 69°,0.0
2,C1-O2-C3-O4 -69°; O2-C3-O4-C5 -73°; C3-O4-C5-O6 -74°; O4-C5-O6-C7 -62°; C5-O6-C7-C8 91°,1.5
3,C1-O2-C3-O4 70°; O2-C3-O4-C5 96°; C3-O4-C5-O6 -60°; O4-C5-O6-C7 -62°; C5-O6-C7-C8 -67°,5.9
4,C1-O2-C3-O4 70°; O2-C3-O4-C5 96°; C3-O4-C5-O6 -59°; O4-C5-O6-C7 -64°; C5-O6-C7-C8 -171°,6.0
5,C1-O2-C3-O4 -68°; O2-C3-O4-C5 165°; C3-O4-C5-O6 66°; O4-C5-O6-C7 64°; C5-O6-C7-C8 176°,10.0